# Electron affinities of radicals (calculated, isolated molecules, 298.15 K, from a machine-learned potential, ±1.8 kJ/mol)

radical	anion	electron affinity (kJ/mol)
CCO[CH]C#N	CCO[CH-]C#N	112